# Bonds broken and formed, computed (gas phase, 298.15 K, bond dissociation enthalpies in kcal/mol, machine-learned potential, ±0.5 kcal/mol)

C#CC=CCCN + Cl → C#CC=CC(Cl)CN + [H][H]
Broken: C-H in C#CC=CCCN 83.2, Cl-H in Cl 103.0
Formed: C-Cl in C#CC=CC(Cl)CN 67.8, H-H in [H][H] 104.1
ΔH = 186.2 - 171.9 = 14.3 kcal/mol

Cc1cccc2ccc(C(=O)O)cc12 + F → Cc1cccc2ccc(F)cc12 + O=CO
Broken: C-C in Cc1cccc2ccc(C(=O)O)cc12 107.3, F-H in F 136.3
Formed: C-F in Cc1cccc2ccc(F)cc12 126.6, C-H in O=CO 98.4
ΔH = 243.6 - 225.0 = 18.6 kcal/mol